Bonds broken and formed (computed, gas phase, 298.15 K, bond dissociation enthalpies in kcal/mol, ±0.5 kcal/mol):

C=CN(CCl)C(=O)O + ClCl -> C=CCl + O=C(O)N(Cl)CCl
Broken: C-N in C=CN(CCl)C(=O)O 109.2, Cl-Cl in ClCl 57.8
Formed: C-Cl in C=CCl 94.6, N-Cl in O=C(O)N(Cl)CCl 62.6
ΔH = 167.0 - 157.2 = 9.8 kcal/mol